Calculated positions (Å), displacements from the relaxed shape (Å), forces (eV/Å, ±0.009) and work on the way back, half of force times distance (eV), a distorted molecule. Atoms in the order of the SMILES, hydrogens last

**O[C@H]1O[C@@H]1C(F)F**

Positions:
O1 0.457 -1.602 -1.632
C2 -0.149 -0.511 -1.046
O3 -1.155 -0.814 -0.053
C4 0.111 -0.224 0.383
C5 -0.043 1.193 0.846
F6 1.172 1.776 0.873
F7 -0.533 1.220 2.190
H8 0.561 -2.260 -1.072
H9 -0.372 0.274 -1.744
H10 0.695 -0.775 0.974
H11 -0.771 1.841 0.267

Displacements:
O1 0.016 -0.021 0.032
C2 0.002 0.016 -0.020
O3 -0.011 -0.004 0.009
C4 0.025 -0.025 0.007
C5 0.015 -0.009 -0.028
F6 0.012 -0.024 -0.004
F7 -0.026 0.023 0.038
H8 -0.023 0.028 -0.043
H9 0.029 0.029 -0.004
H10 -0.042 0.056 0.003
H11 -0.025 0.047 -0.005

Forces:
O1 -1.045 5.451 -4.658
C2 0.352 -1.482 1.789
O3 0.962 0.431 -0.513
C4 -3.372 2.860 -2.708
C5 -1.355 0.904 1.301
F6 -0.058 0.043 0.012
F7 0.746 -0.214 -1.826
H8 0.647 -4.670 4.327
H9 -0.078 0.022 -0.215
H10 2.272 -2.369 1.989
H11 0.930 -0.973 0.502

Work:
O1 0.140
C2 0.029
O3 0.008
C4 0.087
C5 0.032
F6 0.001
F7 0.047
H8 0.166
H9 0.000
H10 0.111
H11 0.036

Sum of the work: 0.659 eV. Energy above the relaxed shape: 0.627 eV